# Calculated geometry and vibrations (gas phase, Å, at the energy minimum)

## C#Cc1cnc(CSc2cnc(N(C)C)o2)o1, C11H11N3O2S

Harmonic vibrations (cm^-1): 26, 40, 60, 66, 92, 99, 130, 142, 159, 173, 182, 192, 253, 307, 326, 336, 363, 390, 446, 474, 522, 560, 570, 601, 620, 641, 656, 664, 691, 750, 758, 780, 863, 881, 892, 932, 963, 987, 1005, 1021, 1094, 1101, 1129, 1135, 1178, 1182, 1187, 1231, 1239, 1254, 1279, 1280, 1312, 1365, 1426, 1449, 1461, 1468, 1495, 1504, 1512, 1522, 1575, 1589, 1615, 1659, 2175, 3011, 3018, 3088, 3103, 3105, 3157, 3162, 3167, 3267, 3276, 3459
Zero-point energy: 131.3 kcal/mol
Entropy at 298.15 K (vibrations below 60 cm^-1 counted as 60): 546.8 J/(mol K)
Rotational constants (GHz): 0.558, 0.450, 0.303

28
C#Cc1cnc(CSc2cnc(N(C)C)o2)o1
C 1.805 2.758 0.817
C 0.676 2.332 0.859
C -0.643 1.835 0.882
C -1.806 2.224 0.298
N -2.812 1.347 0.655
C -2.227 0.481 1.420
C -2.789 -0.738 2.035
S -2.621 -2.205 0.942
C -0.966 -2.095 0.500
C 0.190 -2.599 0.992
N 1.273 -2.132 0.274
C 0.727 -1.366 -0.634
N 1.357 -0.710 -1.636
C 0.660 0.351 -2.337
C 2.795 -0.566 -1.512
O -0.615 -1.276 -0.579
O -0.907 0.709 1.619
H 2.795 3.142 0.796
H -1.978 3.069 -0.343
H -3.858 -0.608 2.182
H -2.301 -0.944 2.983
H 0.305 -3.269 1.826
H 0.681 1.291 -1.776
H -0.371 0.065 -2.512
H 1.151 0.505 -3.296
H 3.056 0.276 -0.865
H 3.210 -1.474 -1.088
H 3.213 -0.399 -2.502

## C#Cc1cnc(Cl)c(B(O)OC[C@@H]2CCCN[C@H]3SCSC[C@H]23)c1, C16H20BClN2O2S2

Harmonic vibrations (cm^-1): 4, 20, 26, 38, 55, 77, 93, 103, 115, 134, 138, 178, 200, 214, 234, 243, 249, 271, 277, 293, 310, 321, 331, 361, 376, 382, 420, 424, 440, 451, 487, 509, 530, 538, 557, 615, 619, 633, 638, 669, 674, 684, 690, 726, 737, 768, 770, 785, 803, 807, 835, 865, 885, 906, 908, 950, 953, 962, 976, 978, 1027, 1034, 1048, 1074, 1085, 1103, 1122, 1137, 1149, 1158, 1176, 1186, 1191, 1216, 1217, 1221, 1248, 1250, 1268, 1272, 1283, 1295, 1307, 1332, 1340, 1349, 1352, 1376, 1385, 1389, 1397, 1404, 1414, 1422, 1425, 1435, 1464, 1472, 1487, 1493, 1500, 1509, 1520, 1583, 1626, 2170, 2941, 2948, 3026, 3027, 3030, 3032, 3039, 3047, 3050, 3069, 3076, 3084, 3089, 3128, 3132, 3192, 3206, 3461, 3525, 3806
Zero-point energy: 218.8 kcal/mol
Entropy at 298.15 K (vibrations below 60 cm^-1 counted as 60): 666.6 J/(mol K)
Rotational constants (GHz): 0.289, 0.100, 0.088

44
C#Cc1cnc(Cl)c(B(O)OC[C@@H]2CCCN[C@H]3SCSC[C@H]23)c1
C 1.958 0.770 4.926
C 2.324 1.319 3.915
C 2.758 1.970 2.721
C 3.751 2.950 2.762
N 4.189 3.585 1.676
C 3.649 3.255 0.519
Cl 4.302 4.155 -0.830
C 2.649 2.297 0.314
B 1.985 1.860 -1.053
O 2.328 2.312 -2.283
O 0.997 0.939 -0.933
C 0.334 0.434 -2.096
C -0.956 -0.267 -1.704
C -1.825 0.635 -0.813
C -3.312 0.532 -1.147
C -3.952 -0.810 -0.828
N -3.206 -1.936 -1.394
C -2.034 -2.274 -0.597
S -1.981 -4.085 -0.444
C -0.662 -4.180 0.779
S 0.906 -3.498 0.229
C 0.381 -1.806 -0.125
C -0.732 -1.700 -1.170
C 2.214 1.656 1.477
H 1.638 0.285 5.814
H 4.206 3.231 3.702
H 3.028 2.970 -2.254
H 0.110 1.266 -2.764
H 1.007 -0.247 -2.623
H -1.500 -0.400 -2.642
H -1.649 0.426 0.246
H -1.516 1.672 -0.963
H -3.438 0.737 -2.213
H -3.863 1.305 -0.605
H -4.958 -0.833 -1.247
H -4.047 -0.916 0.262
H -3.821 -2.738 -1.439
H -2.156 -1.892 0.428
H -0.497 -5.236 0.985
H -0.985 -3.690 1.698
H 0.088 -1.315 0.807
H 1.289 -1.319 -0.471
H -0.447 -2.319 -2.025
H 1.443 0.902 1.402

## C#Cc1cnc(Cl)c([Si](C)(C)C[C@@H](O)c2cnns2)c1C(F)(F)F, C14H13ClF3N3OSSi

Harmonic vibrations (cm^-1): 30, 43, 48, 62, 70, 80, 84, 99, 114, 125, 135, 143, 159, 176, 182, 192, 206, 212, 236, 260, 267, 273, 298, 316, 320, 338, 354, 381, 388, 403, 418, 444, 457, 523, 538, 545, 571, 579, 595, 643, 644, 657, 660, 664, 671, 678, 700, 711, 719, 762, 776, 788, 806, 812, 829, 865, 871, 884, 892, 914, 951, 1007, 1056, 1100, 1121, 1150, 1150, 1167, 1191, 1197, 1221, 1222, 1258, 1288, 1295, 1299, 1300, 1309, 1311, 1370, 1402, 1407, 1439, 1460, 1461, 1464, 1472, 1476, 1517, 1562, 1587, 2173, 3023, 3024, 3030, 3034, 3103, 3108, 3135, 3143, 3150, 3201, 3252, 3461, 3819
Zero-point energy: 157.9 kcal/mol
Entropy at 298.15 K (vibrations below 60 cm^-1 counted as 60): 691.8 J/(mol K)
Rotational constants (GHz): 0.233, 0.212, 0.193

37
C#Cc1cnc(Cl)c([Si](C)(C)C[C@@H](O)c2cnns2)c1C(F)(F)F
C -3.330 1.682 3.053
C -2.957 1.184 2.020
C -2.538 0.527 0.825
C -3.286 -0.556 0.361
N -3.024 -1.173 -0.784
C -1.926 -0.824 -1.426
Cl -1.757 -1.595 -2.972
C -0.965 0.117 -1.005
Si 0.828 0.092 -1.697
C 1.095 1.364 -3.027
C 1.284 -1.577 -2.416
C 2.057 0.291 -0.274
C 2.289 -0.926 0.617
O 3.390 -0.601 1.457
C 1.084 -1.270 1.455
C 0.704 -0.702 2.644
N -0.451 -1.198 3.169
N -0.995 -2.123 2.460
S -0.075 -2.444 1.078
C -1.391 0.880 0.098
C -0.702 2.169 0.499
F 0.177 2.575 -0.425
F -0.044 2.073 1.658
F -1.593 3.152 0.625
H -3.647 2.127 3.963
H -4.145 -0.898 0.921
H 0.380 1.199 -3.834
H 2.097 1.246 -3.445
H 0.986 2.388 -2.678
H 2.375 -1.643 -2.389
H 0.970 -1.678 -3.452
H 0.883 -2.427 -1.864
H 1.862 1.146 0.368
H 3.014 0.494 -0.768
H 2.542 -1.790 -0.003
H 3.574 -1.356 2.022
H 1.234 0.077 3.168

## C#Cc1cnc(F)c(NC)c1O, C8H7FN2O

Harmonic vibrations (cm^-1): 63, 102, 115, 125, 181, 238, 255, 305, 346, 377, 429, 453, 472, 485, 497, 592, 608, 621, 646, 657, 689, 736, 756, 778, 917, 918, 1060, 1137, 1157, 1197, 1274, 1288, 1301, 1319, 1368, 1470, 1476, 1502, 1509, 1526, 1553, 1633, 1667, 2160, 3021, 3118, 3158, 3202, 3457, 3600, 3749
Zero-point energy: 87.6 kcal/mol
Entropy at 298.15 K (vibrations below 60 cm^-1 counted as 60): 430.2 J/(mol K)
Rotational constants (GHz): 1.772, 0.712, 0.515

19
C#Cc1cnc(F)c(NC)c1O
C -1.678 1.842 -3.238
C -1.244 1.640 -2.128
C -0.693 1.300 -0.859
C -0.776 2.130 0.257
N -0.253 1.798 1.435
C 0.359 0.645 1.523
F 0.900 0.369 2.716
C 0.507 -0.306 0.511
N 1.191 -1.506 0.630
C 1.079 -2.296 1.852
C -0.043 0.070 -0.716
O 0.084 -0.805 -1.738
H -2.074 2.057 -4.200
H -1.275 3.085 0.188
H 1.070 -2.059 -0.203
H 1.679 -1.865 2.646
H 1.457 -3.292 1.638
H 0.047 -2.382 2.202
H -0.338 -0.426 -2.519

## C#Cc1cnc(F)cc1C(=O)O[C@@H]1COC[C@@H]1Cc1ccccc1, C19H16FNO3

Harmonic vibrations (cm^-1): 20, 33, 44, 66, 72, 84, 89, 97, 104, 132, 154, 167, 196, 230, 251, 261, 294, 316, 348, 363, 398, 410, 414, 449, 463, 487, 488, 542, 584, 589, 622, 628, 640, 650, 666, 708, 710, 715, 737, 744, 748, 801, 827, 837, 852, 858, 905, 908, 924, 945, 954, 964, 969, 986, 1003, 1005, 1018, 1034, 1051, 1065, 1090, 1117, 1128, 1139, 1173, 1183, 1200, 1202, 1210, 1226, 1236, 1245, 1255, 1261, 1264, 1311, 1325, 1327, 1336, 1347, 1355, 1370, 1382, 1404, 1411, 1430, 1482, 1490, 1520, 1526, 1534, 1538, 1608, 1629, 1639, 1652, 1792, 2168, 3014, 3027, 3042, 3075, 3083, 3097, 3105, 3109, 3167, 3174, 3184, 3194, 3196, 3205, 3246, 3462
Zero-point energy: 195.1 kcal/mol
Entropy at 298.15 K (vibrations below 60 cm^-1 counted as 60): 621.0 J/(mol K)
Rotational constants (GHz): 0.387, 0.192, 0.186

40
C#Cc1cnc(F)cc1C(=O)O[C@@H]1COC[C@@H]1Cc1ccccc1
C 2.590 -1.014 3.454
C 2.169 -1.463 2.416
C 1.802 -2.052 1.169
C 2.737 -2.878 0.540
N 2.542 -3.470 -0.640
C 1.392 -3.245 -1.221
F 1.207 -3.833 -2.401
C 0.374 -2.448 -0.722
C 0.582 -1.835 0.504
C -0.460 -0.933 1.076
O -0.437 -0.477 2.188
O -1.433 -0.681 0.180
C -2.399 0.284 0.600
C -3.608 0.208 -0.328
O -4.115 1.534 -0.421
C -3.336 2.384 0.423
C -1.955 1.744 0.480
C -1.168 2.060 -0.796
C 0.226 1.489 -0.888
C 1.154 1.664 0.140
C 2.445 1.158 0.028
C 2.832 0.471 -1.119
C 1.918 0.296 -2.152
C 0.627 0.801 -2.033
H 2.919 -0.607 4.377
H 3.689 -3.057 1.019
H -0.536 -2.303 -1.280
H -2.673 0.073 1.632
H -3.304 -0.137 -1.318
H -4.380 -0.458 0.057
H -3.330 3.379 -0.019
H -3.787 2.441 1.418
H -1.405 2.057 1.366
H -1.746 1.733 -1.663
H -1.102 3.149 -0.867
H 0.868 2.188 1.043
H 3.143 1.290 0.843
H 3.833 0.073 -1.204
H 2.207 -0.239 -3.046
H -0.082 0.655 -2.837